# Bond lengths and angles (computed, isolated molecules, atoms numbered as in the SMILES, hydrogens last)

## CC(=O)COC[S@@](C)=O

| bond | length (Å) |
| --- | --- |
| C1-C2 | 1.500 |
| C2=O3 | 1.208 |
| C2-C4 | 1.522 |
| C4-O5 | 1.415 |
| O5-C6 | 1.391 |
| C6-S7 | 1.826 |
| S7-C8 | 1.791 |
| S7=O9 | 1.491 |
| C1-H10 | 1.085 |
| C1-H11 | 1.091 |
| C1-H12 | 1.091 |
| C4-H13 | 1.094 |
| C4-H14 | 1.091 |
| C6-H15 | 1.094 |
| C6-H16 | 1.090 |
| C8-H17 | 1.089 |
| C8-H18 | 1.087 |
| C8-H19 | 1.087 |

| angle | value (degrees) |
| --- | --- |
| C1-C2-O3 | 123.5 |
| C1-C2-C4 | 114.9 |
| O3-C2-C4 | 121.6 |
| C2-C4-O5 | 113.1 |
| C4-O5-C6 | 114.8 |
| O5-C6-S7 | 115.4 |
| C6-S7-C8 | 96.7 |
| C6-S7-O9 | 105.9 |
| C8-S7-O9 | 107.5 |

## CC(=O)COCc1ccc(Cl)cc1

| bond | length (Å) |
| --- | --- |
| C1-C2 | 1.501 |
| C2=O3 | 1.210 |
| C2-C4 | 1.516 |
| C4-O5 | 1.410 |
| O5-C6 | 1.418 |
| C6-C7 | 1.507 |
| C7:C8 | 1.395 |
| C8:C9 | 1.387 |
| C9:C10 | 1.391 |
| C10-Cl11 | 1.730 |
| C10:C12 | 1.386 |
| C12:C13 | 1.392 |
| C13:C7 | 1.390 |
| C1-H14 | 1.085 |
| C1-H15 | 1.090 |
| C1-H16 | 1.089 |
| C4-H17 | 1.093 |
| C4-H18 | 1.097 |
| C6-H19 | 1.089 |
| C6-H20 | 1.095 |
| C8-H21 | 1.082 |
| C9-H22 | 1.080 |
| C12-H23 | 1.080 |
| C13-H24 | 1.082 |

| angle | value (degrees) |
| --- | --- |
| C1-C2-O3 | 123.2 |
| C1-C2-C4 | 117.6 |
| O3-C2-C4 | 119.2 |
| C2-C4-O5 | 110.4 |
| C4-O5-C6 | 112.3 |
| O5-C6-C7 | 112.4 |
| C6-C7-C8 | 119.7 |
| C6-C7-C13 | 121.4 |
| C8-C7-C13 | 119.0 |
| C7-C8-C9 | 120.9 |
| C8-C9-C10 | 119.1 |
| C9-C10-Cl11 | 119.4 |
| C9-C10-C12 | 121.1 |
| Cl11-C10-C12 | 119.4 |

## CC(=O)COCc1ccc([N+](=O)[O-])cc1

| bond | length (Å) |
| --- | --- |
| C1-C2 | 1.500 |
| C2=O3 | 1.210 |
| C2-C4 | 1.518 |
| C4-O5 | 1.411 |
| O5-C6 | 1.412 |
| C6-C7 | 1.510 |
| C7:C8 | 1.392 |
| C8:C9 | 1.389 |
| C9:C10 | 1.385 |
| C10-N11 | 1.469 |
| N11=O12 | 1.222 |
| N11-O13 | 1.222 |
| C10:C14 | 1.387 |
| C14:C15 | 1.387 |
| C15:C7 | 1.395 |
| C1-H16 | 1.089 |
| C1-H17 | 1.090 |
| C1-H18 | 1.085 |
| C4-H19 | 1.095 |
| C4-H20 | 1.095 |
| C6-H21 | 1.090 |
| C6-H22 | 1.095 |
| C8-H23 | 1.082 |
| C9-H24 | 1.078 |
| C14-H25 | 1.078 |
| C15-H26 | 1.081 |

| angle | value (degrees) |
| --- | --- |
| C1-C2-O3 | 123.2 |
| C1-C2-C4 | 118.3 |
| O3-C2-C4 | 118.5 |
| C2-C4-O5 | 110.8 |
| C4-O5-C6 | 112.3 |
| O5-C6-C7 | 113.1 |
| C6-C7-C8 | 120.6 |
| C6-C7-C15 | 120.0 |
| C8-C7-C15 | 119.5 |
| C7-C8-C9 | 120.8 |
| C8-C9-C10 | 118.3 |
| C9-C10-N11 | 118.8 |
| C9-C10-C14 | 122.4 |
| N11-C10-C14 | 118.8 |

## CC(=O)COCc1ccccc1

| bond | length (Å) |
| --- | --- |
| C1-C2 | 1.501 |
| C2=O3 | 1.210 |
| C2-C4 | 1.516 |
| C4-O5 | 1.409 |
| O5-C6 | 1.419 |
| C6-C7 | 1.506 |
| C7:C8 | 1.391 |
| C8:C9 | 1.393 |
| C9:C10 | 1.389 |
| C10:C11 | 1.393 |
| C11:C12 | 1.388 |
| C12:C7 | 1.396 |
| C1-H13 | 1.085 |
| C1-H14 | 1.089 |
| C1-H15 | 1.090 |
| C4-H16 | 1.097 |
| C4-H17 | 1.094 |
| C6-H18 | 1.095 |
| C6-H19 | 1.089 |
| C8-H20 | 1.083 |
| C9-H21 | 1.081 |
| C10-H22 | 1.081 |
| C11-H23 | 1.081 |
| C12-H24 | 1.082 |

| angle | value (degrees) |
| --- | --- |
| C1-C2-O3 | 123.1 |
| C1-C2-C4 | 117.9 |
| O3-C2-C4 | 119.0 |
| C2-C4-O5 | 110.5 |
| C4-O5-C6 | 112.2 |
| O5-C6-C7 | 112.8 |
| C6-C7-C8 | 121.2 |
| C6-C7-C12 | 119.7 |
| C8-C7-C12 | 119.2 |
| C7-C8-C9 | 120.6 |
| C8-C9-C10 | 119.9 |
| C9-C10-C11 | 119.8 |
| C10-C11-C12 | 120.1 |
| C11-C12-C7 | 120.4 |

## CC(=O)NCOCC#N

| bond | length (Å) |
| --- | --- |
| C1-C2 | 1.503 |
| C2=O3 | 1.216 |
| C2-N4 | 1.374 |
| N4-C5 | 1.430 |
| C5-O6 | 1.419 |
| O6-C7 | 1.408 |
| C7-C8 | 1.477 |
| C8#N9 | 1.156 |
| C1-H10 | 1.088 |
| C1-H11 | 1.084 |
| C1-H12 | 1.091 |
| N4-H13 | 1.005 |
| C5-H14 | 1.089 |
| C5-H15 | 1.085 |
| C7-H16 | 1.092 |
| C7-H17 | 1.087 |

| angle | value (degrees) |
| --- | --- |
| C1-C2-O3 | 123.3 |
| C1-C2-N4 | 114.9 |
| O3-C2-N4 | 121.8 |
| C2-N4-C5 | 121.7 |
| N4-C5-O6 | 114.1 |
| C5-O6-C7 | 113.9 |
| O6-C7-C8 | 112.1 |
| C7-C8-N9 | 179.5 |

## CC(=O)NCOCC(C)(C)C

| bond | length (Å) |
| --- | --- |
| C1-C2 | 1.509 |
| C2=O3 | 1.216 |
| C2-N4 | 1.367 |
| N4-C5 | 1.440 |
| C5-O6 | 1.402 |
| O6-C7 | 1.421 |
| C7-C8 | 1.521 |
| C8-C9 | 1.526 |
| C8-C10 | 1.526 |
| C8-C11 | 1.526 |
| C1-H12 | 1.088 |
| C1-H13 | 1.089 |
| C1-H14 | 1.086 |
| N4-H15 | 1.004 |
| C5-H16 | 1.087 |
| C5-H17 | 1.091 |
| C7-H18 | 1.095 |
| C7-H19 | 1.096 |
| C9-H20 | 1.090 |
| C9-H21 | 1.091 |
| C9-H22 | 1.091 |
| C10-H23 | 1.089 |
| C10-H24 | 1.091 |
| C10-H25 | 1.091 |
| C11-H26 | 1.089 |
| C11-H27 | 1.092 |
| C11-H28 | 1.091 |

| angle | value (degrees) |
| --- | --- |
| C1-C2-O3 | 122.2 |
| C1-C2-N4 | 115.2 |
| O3-C2-N4 | 122.6 |
| C2-N4-C5 | 122.8 |
| N4-C5-O6 | 113.5 |
| C5-O6-C7 | 113.0 |
| O6-C7-C8 | 109.7 |
| C7-C8-C9 | 107.4 |
| C7-C8-C10 | 110.0 |
| C7-C8-C11 | 109.9 |
| C9-C8-C10 | 109.8 |
| C9-C8-C11 | 109.7 |
| C10-C8-C11 | 110.0 |